**Computed bond dissociation enthalpies (gas phase, 298.15 K, ±0.02 eV)**

**NC(=O)CN=CC(=O)O**

| bond | radicals formed | bond dissociation enthalpy (eV) |
| --- | --- | --- |
| C-N | amino radical ([NH2]) + O=[C]CN=CC(=O)O | 4.391 |
| C-C | N[C]=O + [CH2]N=CC(=O)O | 3.140 |
| C-N | [CH2]C(N)=O + [N]=CC(=O)O | 3.255 |
| C-C | [CH]=NCC(N)=O + O=[C]O | 3.885 |
| C-O | NC(=O)CN=C[C]=O + hydroxyl radical ([OH]) | 4.651 |
| N-H | [NH]C(=O)CN=CC(=O)O + hydrogen atom ([H]) | 4.984 |
| C-H | NC(=O)[CH]N=CC(=O)O + hydrogen atom ([H]) | 3.563 |
| C-H | NC(=O)CN=[C]C(=O)O + hydrogen atom ([H]) | 4.307 |
| O-H | NC(=O)CN=CC([O])=O + hydrogen atom ([H]) | 4.834 |

**NC(=O)CN=CCO**

| bond | radicals formed | bond dissociation enthalpy (eV) |
| --- | --- | --- |
| C-N | amino radical ([NH2]) + O=[C]CN=CCO | 4.412 |
| C-C | N[C]=O + [CH2]N=CCO | 3.345 |
| C-N | [CH2]C(N)=O + [N]=CCO | 3.292 |
| C-C | [CH]=NCC(N)=O + [CH2]O | 3.887 |
| C-O | [CH2]C=NCC(N)=O + hydroxyl radical ([OH]) | 3.632 |
| N-H | [NH]C(=O)CN=CCO + hydrogen atom ([H]) | 4.983 |
| C-H | NC(=O)[CH]N=CCO + hydrogen atom ([H]) | 3.686 |
| C-H | NC(=O)CN=[C]CO + hydrogen atom ([H]) | 4.325 |
| C-H | NC(=O)CN=C[CH]O + hydrogen atom ([H]) | 3.418 |
| O-H | NC(=O)CN=CC[O] + hydrogen atom ([H]) | 4.694 |

**NC=NCN**

| bond | radicals formed | bond dissociation enthalpy (eV) |
| --- | --- | --- |
| C-N | amino radical ([NH2]) + [CH]=NCN | 4.228 |
| C-N | [N]=CN + [CH2]N | 3.302 |
| C-N | [CH2]N=CN + amino radical ([NH2]) | 3.354 |
| N-H | [NH]C=NCN + hydrogen atom ([H]) | 4.274 |
| C-H | N[C]=NCN + hydrogen atom ([H]) | 4.289 |
| C-H | N[CH]N=CN + hydrogen atom ([H]) | 3.571 |
| N-H | [NH]CN=CN + hydrogen atom ([H]) | 4.369 |

**NCC=NCC(=O)O**

| bond | radicals formed | bond dissociation enthalpy (eV) |
| --- | --- | --- |
| C-N | amino radical ([NH2]) + [CH2]C=NCC(=O)O | 3.206 |
| C-C | [CH2]N + [CH]=NCC(=O)O | 3.667 |
| C-N | [N]=CCN + [CH2]C(=O)O | 3.017 |
| C-C | [CH2]N=CCN + O=[C]O | 3.450 |
| C-O | NCC=NC[C]=O + hydroxyl radical ([OH]) | 4.725 |
| N-H | [NH]CC=NCC(=O)O + hydrogen atom ([H]) | 4.367 |
| C-H | N[CH]C=NCC(=O)O + hydrogen atom ([H]) | 3.205 |
| C-H | NC[C]=NCC(=O)O + hydrogen atom ([H]) | 4.218 |
| C-H | NCC=N[CH]C(=O)O + hydrogen atom ([H]) | 3.629 |
| O-H | NCC=NCC([O])=O + hydrogen atom ([H]) | 4.770 |

**NCC=NCCl**

| bond | radicals formed | bond dissociation enthalpy (eV) |
| --- | --- | --- |
| C-N | amino radical ([NH2]) + [CH2]C=NCCl | 3.141 |
| C-C | [CH2]N + [CH]=NCCl | 3.687 |
| C-N | [N]=CCN + [CH2]Cl | 3.167 |
| C-Cl | [CH2]N=CCN + chlorine atom ([Cl]) | 3.137 |
| N-H | [NH]CC=NCCl + hydrogen atom ([H]) | 4.365 |
| C-H | N[CH]C=NCCl + hydrogen atom ([H]) | 3.402 |
| C-H | NC[C]=NCCl + hydrogen atom ([H]) | 4.236 |
| C-H | NCC=N[CH]Cl + hydrogen atom ([H]) | 3.719 |

**NCC=NCO**

| bond | radicals formed | bond dissociation enthalpy (eV) |
| --- | --- | --- |
| C-N | amino radical ([NH2]) + [CH2]C=NCO | 3.254 |
| C-C | [CH2]N + [CH]=NCO | 3.641 |
| C-N | [N]=CCN + [CH2]O | 3.252 |
| C-O | [CH2]N=CCN + hydroxyl radical ([OH]) | 3.715 |
| N-H | [NH]CC=NCO + hydrogen atom ([H]) | 4.347 |
| C-H | N[CH]C=NCO + hydrogen atom ([H]) | 3.269 |
| C-H | NC[C]=NCO + hydrogen atom ([H]) | 4.214 |
| C-H | NCC=N[CH]O + hydrogen atom ([H]) | 3.440 |
| O-H | NCC=NC[O] + hydrogen atom ([H]) | 4.510 |

**NCCN=CCC(=O)O**

| bond | radicals formed | bond dissociation enthalpy (eV) |
| --- | --- | --- |
| C-N | amino radical ([NH2]) + [CH2]CN=CCC(=O)O | 3.802 |
| C-C | [CH2]N + [CH2]N=CCC(=O)O | 3.194 |
| C-N | [CH2]CN + [N]=CCC(=O)O | 3.432 |
| C-C | [CH]=NCCN + [CH2]C(=O)O | 3.791 |
| C-C | [CH2]C=NCCN + O=[C]O | 3.567 |
| C-O | NCCN=CC[C]=O + hydroxyl radical ([OH]) | 4.786 |
| N-H | [NH]CCN=CCC(=O)O + hydrogen atom ([H]) | 4.346 |
| C-H | N[CH]CN=CCC(=O)O + hydrogen atom ([H]) | 4.031 |
| C-H | NC[CH]N=CCC(=O)O + hydrogen atom ([H]) | 3.860 |
| C-H | NCCN=[C]CC(=O)O + hydrogen atom ([H]) | 4.306 |
| C-H | NCCN=C[CH]C(=O)O + hydrogen atom ([H]) | 3.741 |
| O-H | NCCN=CCC([O])=O + hydrogen atom ([H]) | 4.814 |

**NCCN=CCF**

| bond | radicals formed | bond dissociation enthalpy (eV) |
| --- | --- | --- |
| C-N | amino radical ([NH2]) + [CH2]CN=CCF | 3.782 |
| C-C | [CH2]N + [CH2]N=CCF | 3.112 |
| C-N | [CH2]CN + [N]=CCF | 3.379 |
| C-C | [CH]=NCCN + [CH2]F | 3.914 |
| C-F | [CH2]C=NCCN + fluorine atom ([F]) | 4.303 |
| N-H | [NH]CCN=CCF + hydrogen atom ([H]) | 4.346 |
| C-H | N[CH]CN=CCF + hydrogen atom ([H]) | 4.028 |
| C-H | NC[CH]N=CCF + hydrogen atom ([H]) | 3.778 |
| C-H | NCCN=[C]CF + hydrogen atom ([H]) | 4.250 |
| C-H | NCCN=C[CH]F + hydrogen atom ([H]) | 3.803 |